**Computed reaction thermochemistry (isolated molecules, 298.15 K, ±0.5 kcal/mol)**

reaction	type	heat of reaction (kcal/mol)	ΔG (kcal/mol)
ClC1COC(Br)C1 + ammonia, N → NC1CC(Cl)CO1 + hydrogen bromide, Br	exchange of bromine for amino	0.0	0.9